Electron affinities of radicals (calculated, isolated molecules, 298.15 K, ±0.5 kcal/mol):

radical: anion | electron affinity (kcal/mol)
CCc1ccc2cc([S])oc2c1: CCc1ccc2cc([S-])oc2c1 | 57.4
C1=C(C2CC2)[N]N=C1C1CC1: c1c(C2CC2)n[n-]c1C1CC1 | 58.8